Isomers of C12H21N3OS (computed, gas phase, 298.15 K, from a machine-learned potential, ±1.1 kJ/mol):

isomer	enthalpy above the lowest of these (kJ/mol)
C(=N/[C@@H]1OCCS1)/[C@@H]1CN[C@H]2NCCC[C@@H]2C1	0
C(=N/[C@@H]1OCCS1)/[C@@H]1CN[C@@H]2NCCC[C@H]2C1	5
C(=N/[C@@H]1OCCS1)/[C@@H]1CN[C@H]2NCCC[C@H]2C1	30
C(=N/[C@@H]1OCCS1)/[C@H]1CN[C@H]2NCCC[C@@H]2C1	30